Computed reaction enthalpies from bond strengths (isolated molecules, 298.15 K, bond dissociation enthalpies in kcal/mol, ±0.5 kcal/mol):

O=C1OCC(CCO)C1F + S (hydrogen sulfide) → OCCS + O=C1OCCC1F
Broken: C-C in O=C1OCC(CCO)C1F 91.0, S-H in S (hydrogen sulfide) 90.9
Formed: C-S in OCCS 76.5, C-H in O=C1OCCC1F 100.0
ΔH = 181.9 - 176.5 = 5.4 kcal/mol